## Bond dissociation enthalpies (computed, isolated molecules, 298.15 K, ±0.5 kcal/mol)

### CC(C)(Br)CCc1ccccc1

bond: radicals formed | bond dissociation enthalpy (kcal/mol)
C-H: CC(C)(Br)CCc1cc[c]cc1 + hydrogen atom ([H]) | 112.9
C-H: CC(C)(Br)CCc1c[c]ccc1 + hydrogen atom ([H]) | 112.5
C-H: CC(C)(Br)CCc1[c]cccc1 + hydrogen atom ([H]) | 112.4
C-C: [CH2]CC(C)(C)Br + phenyl radical ([c]1ccccc1) | 102.7
C-H: [CH2]C(C)(Br)CCc1ccccc1 + hydrogen atom ([H]) | 99.8
C-H: CC(C)(Br)[CH]Cc1ccccc1 + hydrogen atom ([H]) | 96.8
C-C: C[C](C)Br + [CH2]Cc1ccccc1 | 88.3
C-H: CC(C)(Br)C[CH]c1ccccc1 + hydrogen atom ([H]) | 87.8
C-C: methyl radical ([CH3]) + C[C](Br)CCc1ccccc1 | 87.1
C-C: [CH2]C(C)(C)Br + benzyl radical ([CH2]c1ccccc1) | 75.3
C-Br: C[C](C)CCc1ccccc1 + bromine atom ([Br]) | 70.6

### CC(C)(Br)CO

O-H: CC(C)(Br)C[O] + hydrogen atom ([H]) | 106.2
C-H: [CH2]C(C)(Br)CO + hydrogen atom ([H]) | 99.6
C-O: [CH2]C(C)(C)Br + hydroxyl radical ([OH]) | 93.8
C-H: CC(C)(Br)[CH]O + hydrogen atom ([H]) | 93.8
C-C: methyl radical ([CH3]) + C[C](Br)CO | 90.3
C-C: C[C](C)Br + [CH2]O | 86.8
C-Br: C[C](C)CO + bromine atom ([Br]) | 72.8